# Isomers (computed, isolated molecules, 298.15 K)

## C16H27F2NO (±1.3 kJ/mol)

isomer,enthalpy above the lowest of these (kJ/mol)
CCC(=O)N[C@]12CC[C@]1(C(F)F)C[C@@](C)(C(C)(C)C)C2,168.2
CCC(=O)N[C@]12CC[C@@]1(C(F)F)C[C@@](C)(C(C)(C)C)C2,5.3
CCC(=O)N[C@]12CC[C@@]1(C(F)F)C[C@](C)(C(C)(C)C)C2,0.0

## C13H15FO2 (±3 kJ/mol)

isomer,enthalpy above the lowest of these (kJ/mol)
C=C[C@H](O/C=C/CF)c1ccc(OC)cc1,244.6
C=C(COC)CO/C=C\c1ccc(F)cc1,239.1
C=CO[C@H](/C=C/CCO)c1ccc(F)cc1,203.9
O=C(Cc1ccc(F)cc1)C[C@H](O)C1CC1,125.7
C=C(C)CC(=O)C[C@H](O)c1ccc(F)cc1,89.2
COC[C@H]1CC[C@@H](c2ccc(F)cc2)C1=O,86.7
COc1ccc([C@H]2CC[C@H](CF)C2=O)cc1,82.6
C=C[C@H](Cc1ccccc1)OC(=O)CCF,72.4
C=C[C@H](CC)OC(=O)Cc1ccc(F)cc1,62.8
CC(=O)CC[C@H](CC=O)c1ccc(F)cc1,57.2
CC(C)C(=O)CCC(=O)c1ccc(F)cc1,22.8
CC(C)[C@H]1COC(=O)[C@@H]1c1ccc(F)cc1,0.0